Computed geometry (gas phase, Å, at the energy minimum)

CC(C)c1cc(=O)cco1, C8H10O2

Rotational constants (GHz): 2.728, 0.872, 0.770

20
CC(C)c1cc(=O)cco1 C8H10O2
O 1.81 -0.23 3.40
C 0.65 -1.84 2.12
C -0.21 1.02 -0.89
H -0.45 -3.05 0.72
C 0.42 0.55 -2.20
C 0.16 0.11 0.24
C 0.86 0.46 1.34
H -1.98 1.84 -1.82
H 0.82 -2.64 2.83
O -0.30 -1.16 0.04
H 1.51 0.48 -2.11
H 0.04 -0.43 -2.47
H 0.20 2.00 -0.63
H -2.18 1.49 -0.10
H 1.20 1.47 1.45
H -2.16 0.17 -1.27
C -1.73 1.13 -1.02
H 0.19 1.24 -3.00
C -0.03 -2.09 0.99
C 1.17 -0.51 2.39

CCc1cc(=O)cco1, C7H8O2

Rotational constants (GHz): 2.895, 1.280, 0.897

17
CCc1cc(=O)cco1 C7H8O2
H 0.02 -2.75 -0.21
C 0.32 0.05 -0.14
C 1.34 -1.03 -0.25
H -1.26 -0.98 0.80
H 0.65 -2.30 1.37
H -1.84 3.22 -0.17
O -2.95 1.05 0.90
C -1.25 2.31 -0.15
H 0.48 3.15 -1.10
C -1.82 1.10 0.43
C -0.01 2.30 -0.66
C -0.92 -0.04 0.39
H 1.70 -3.10 0.21
C 0.90 -2.37 0.31
H 2.24 -0.68 0.26
H 1.61 -1.13 -1.30
O 0.79 1.21 -0.67

COC(=O)c1cc(=O)cco1, C7H6O4

Rotational constants (GHz): 2.401, 0.717, 0.554

17
COC(=O)c1cc(=O)cco1 C7H6O4
O -0.44 1.25 -1.10
H -0.38 -1.73 0.40
C -1.71 -1.29 -1.30
H 3.16 0.32 2.01
O -2.24 -2.39 -1.38
C 2.25 0.03 2.52
H 2.40 -0.87 3.11
O 1.42 1.77 0.73
H -1.56 1.88 -2.65
C -0.12 0.25 -0.26
C -0.69 -0.97 -0.30
C -1.38 1.01 -2.04
O 1.24 -0.31 1.56
H 1.90 0.85 3.14
H -2.75 -0.29 -2.96
C -2.01 -0.17 -2.18
C 0.93 0.67 0.72

COCc1cc(=O)cco1, C7H8O3

Rotational constants (GHz): 2.796, 0.800, 0.627

18
COCc1cc(=O)cco1 C7H8O3
C -0.21 0.26 -0.20
C -2.62 0.42 -1.49
O -3.03 -1.82 -0.87
C -1.77 1.46 -1.44
C 2.75 -0.71 1.66
H -1.94 2.42 -1.88
C -0.98 -0.84 -0.19
O -0.57 1.42 -0.81
H 1.10 1.22 1.16
H 3.53 -0.48 0.93
H -0.63 -1.72 0.32
H 2.96 -1.67 2.12
H 2.76 0.07 2.43
C 1.13 0.40 0.43
H -3.56 0.52 -2.01
O 1.49 -0.80 1.05
C -2.28 -0.85 -0.85
H 1.86 0.68 -0.34

COc1ccc(-c2cc(=O)cco2)cc1, C12H10O3

Rotational constants (GHz): 1.976, 0.267, 0.238

25
COc1ccc(-c2cc(=O)cco2)cc1 C12H10O3
H 1.94 0.14 2.73
C 1.56 -1.48 1.39
C -2.41 3.28 -1.88
C 0.88 -1.89 0.24
C -1.40 3.52 -1.04
O -3.71 1.64 -2.97
C -0.09 0.32 0.00
C 0.60 0.72 1.15
C -1.98 0.91 -1.53
H -1.06 4.50 -0.74
H 0.50 1.74 1.51
C -0.97 1.25 -0.71
C 2.55 -3.60 1.69
H 2.99 -3.63 0.69
H -2.23 -0.13 -1.69
H 0.99 -2.90 -0.13
O 2.37 -2.27 2.13
H 3.23 -4.06 2.40
H -0.43 -1.32 -1.34
C 0.07 -1.00 -0.44
H 1.60 -4.14 1.69
O -0.66 2.55 -0.45
C -2.79 1.91 -2.21
C 1.41 -0.16 1.84
H -2.96 4.11 -2.31

CSc1cc(=O)cco1, C6H6O2S

Rotational constants (GHz): 3.249, 0.909, 0.733

15
CSc1cc(=O)cco1 C6H6O2S
H -2.56 1.15 2.69
C 1.72 -1.25 -0.89
C 0.28 0.56 -1.65
C -1.85 1.14 1.87
S -1.39 -0.60 1.67
O 2.69 -1.99 -1.04
C 0.85 -1.29 0.27
H 1.95 -0.08 -2.75
H 1.07 -1.99 1.07
H -2.31 1.52 0.97
H -0.98 1.73 2.14
H -0.05 1.35 -2.30
C -0.22 -0.48 0.37
O -0.54 0.45 -0.57
C 1.35 -0.22 -1.86